## Computed acidities (gas phase, 298.15 K, machine-learned potential, ±0.7 kcal/mol)

### COCC(=O)c1c[nH]c(Oc2cnccc2CO)n1

{"ion_formed": "COCC(=O)c1c[n-]c(Oc2cnccc2CO)n1", "atom": "N", "deprotonation_enthalpy_kcal_per_mol": 323.3}
{"ion_formed": "CO[CH-]C(=O)c1c[nH]c(Oc2cnccc2CO)n1", "atom": "C", "deprotonation_enthalpy_kcal_per_mol": 356.6}

### COCC(=O)c1cc(C(C)(C)C)cc2c(B(O)O)cnnc12

{"ion_formed": "COCC(=O)c1cc(C(C)(C)C)cc2c(B([O-])O)cnnc12", "atom": "O", "deprotonation_enthalpy_kcal_per_mol": 333.6}
{"ion_formed": "CO[CH-]C(=O)c1cc(C(C)(C)C)cc2c(B(O)O)cnnc12", "atom": "C", "deprotonation_enthalpy_kcal_per_mol": 356.2}

### COCC(=O)c1nc2c(COC=O)cc(N[Si](C)(C)C)cc2s1

{"ion_formed": "COCC(=O)c1nc2c(COC=O)cc([N-][Si](C)(C)C)cc2s1", "atom": "N", "deprotonation_enthalpy_kcal_per_mol": 341.3}
{"ion_formed": "CO[CH-]C(=O)c1nc2c(COC=O)cc(N[Si](C)(C)C)cc2s1", "atom": "C", "deprotonation_enthalpy_kcal_per_mol": 347.7}